# Tautomers (calculated, isolated molecules, 298.15 K, machine-learned potential, ±2 kJ/mol)

tautomer A            tautomer B             ΔH (A to B) (kJ/mol)  ΔG (A to B) (kJ/mol)
C#CCC(=N)c1ccc(C)cc1  C#CCC(N)=c1ccc(=C)cc1  92                    94
C#CCC(=N)c1ccc(C)cc1  C#CC=C(N)c1ccc(C)cc1   -17                   -17